# Electron affinities of radicals (calculated, isolated molecules, 298.15 K, ±0.5 kcal/mol)

radical	anion	electron affinity (kcal/mol)
O=CCC[CH]C(=O)O	O=CCC[CH-]C(=O)O	46.4
[O]CCCCC=O	O=CCCCC[O-]	49.5
O=C[CH]CCCO	O=C[CH-]CCCO	50.2
O=C[CH]Cc1ccc([N+](=O)[O-])cc1	O=C[CH-]Cc1ccc([N+](=O)[O-])cc1	55.8
[O]C(=O)CCCC=O	O=CCCCC(=O)[O-]	83.0